Geometry and vibrations (calculated, gas phase, Å, at the energy minimum)

c1ccc2c(c1)CC[C@H]2C[C@H]1C[C@@H](C[C@@H]2COCN2)CCN1, C19H28N2O

Harmonic vibrations (cm^-1): 19, 24, 36, 41, 55, 73, 103, 128, 143, 157, 162, 175, 215, 234, 256, 285, 299, 332, 397, 416, 422, 448, 468, 486, 491, 499, 524, 549, 594, 618, 636, 665, 717, 730, 755, 778, 788, 803, 816, 841, 859, 873, 878, 895, 913, 922, 933, 945, 951, 959, 971, 986, 992, 996, 1013, 1040, 1044, 1047, 1066, 1069, 1083, 1098, 1109, 1121, 1127, 1134, 1141, 1152, 1159, 1166, 1171, 1182, 1193, 1201, 1213, 1219, 1224, 1239, 1255, 1263, 1288, 1293, 1296, 1302, 1310, 1317, 1327, 1333, 1339, 1346, 1352, 1360, 1366, 1373, 1377, 1385, 1396, 1403, 1409, 1412, 1421, 1466, 1471, 1477, 1484, 1486, 1491, 1493, 1494, 1501, 1503, 1516, 1530, 1538, 1630, 1655, 2988, 2997, 2998, 3001, 3008, 3016, 3019, 3025, 3027, 3028, 3030, 3030, 3038, 3047, 3054, 3059, 3074, 3082, 3087, 3092, 3108, 3131, 3170, 3175, 3188, 3201, 3473, 3474
Zero-point energy: 281.3 kcal/mol
Entropy at 298.15 K (vibrations below 60 cm^-1 counted as 60): 609.5 J/(mol K)
Rotational constants (GHz): 0.867, 0.085, 0.083

50
C19H28N2O
C 6.47 -2.29 -0.47
C 5.37 -2.97 -0.97
C 4.08 -2.58 -0.61
C 3.91 -1.51 0.25
C 5.02 -0.83 0.76
C 6.31 -1.22 0.40
C 4.58 0.27 1.68
C 3.11 0.47 1.28
C 2.63 -0.91 0.80
C 1.48 -0.87 -0.20
C 0.24 -0.17 0.33
C -0.86 -0.11 -0.73
C -2.13 0.55 -0.21
C -3.22 0.53 -1.28
C -4.50 1.25 -0.91
C -5.56 1.27 -2.02
O -6.20 2.54 -1.91
C -5.61 3.21 -0.79
N -4.29 2.67 -0.61
C -2.57 -0.13 1.08
C -1.43 -0.19 2.09
N -0.21 -0.81 1.57
H 7.47 -2.60 -0.76
H 5.51 -3.80 -1.65
H 3.22 -3.11 -1.02
H 7.17 -0.69 0.79
H 5.18 1.18 1.58
H 4.65 -0.06 2.72
H 3.06 1.17 0.44
H 2.49 0.87 2.08
H 2.32 -1.49 1.67
H 1.21 -1.89 -0.49
H 1.81 -0.36 -1.11
H 0.50 0.86 0.60
H -0.49 0.42 -1.62
H -1.09 -1.14 -1.05
H -1.90 1.59 0.03
H -3.46 -0.50 -1.53
H -2.82 0.98 -2.20
H -4.93 0.80 -0.01
H -5.10 1.20 -3.01
H -6.29 0.47 -1.90
H -6.21 3.00 0.11
H -5.60 4.28 -0.99
H -3.69 3.07 -1.33
H -2.90 -1.15 0.85
H -3.42 0.39 1.52
H -1.73 -0.72 2.98
H -1.17 0.83 2.39
H -0.39 -1.79 1.38

COC/C=C/[C@H](C=O)N(C)C, C8H15NO2

Harmonic vibrations (cm^-1): 45, 54, 72, 82, 92, 111, 201, 216, 234, 245, 263, 276, 322, 361, 370, 416, 449, 471, 545, 673, 786, 881, 937, 998, 1008, 1045, 1047, 1068, 1075, 1091, 1123, 1144, 1175, 1186, 1188, 1219, 1246, 1270, 1275, 1302, 1308, 1318, 1368, 1397, 1424, 1446, 1476, 1482, 1492, 1501, 1502, 1506, 1508, 1518, 1522, 1726, 1782, 2935, 2947, 2953, 2958, 2962, 2986, 2997, 3054, 3081, 3088, 3127, 3140, 3144, 3156, 3181
Zero-point energy: 140.9 kcal/mol
Entropy at 298.15 K (vibrations below 60 cm^-1 counted as 60): 482.6 J/(mol K)
Rotational constants (GHz): 1.748, 0.512, 0.434

26
C8H15NO2
C -0.02 -4.15 1.13
O -0.05 -2.76 0.87
C 1.25 -2.26 0.66
C 1.20 -0.79 0.39
C 0.09 -0.07 0.37
C 0.07 1.42 0.15
C -0.30 2.04 1.48
O 0.47 2.61 2.21
N -0.93 1.80 -0.84
C -0.70 1.13 -2.11
C -0.91 3.24 -1.03
H 0.57 -4.38 2.02
H 0.39 -4.70 0.28
H -1.05 -4.46 1.29
H 1.88 -2.46 1.53
H 1.72 -2.77 -0.19
H 2.17 -0.32 0.22
H -0.87 -0.54 0.54
H 1.08 1.77 -0.11
H -1.36 1.90 1.76
H 0.28 1.39 -2.55
H -1.48 1.44 -2.81
H -0.75 0.06 -1.99
H 0.05 3.60 -1.41
H -1.12 3.76 -0.10
H -1.69 3.52 -1.75

COC/C=C\[C@H](C=O)N(C)C, C8H15NO2

Harmonic vibrations (cm^-1): 25, 47, 71, 84, 107, 131, 190, 225, 231, 242, 257, 293, 309, 394, 415, 432, 464, 504, 548, 622, 716, 902, 962, 988, 1004, 1021, 1026, 1067, 1081, 1096, 1121, 1130, 1172, 1187, 1192, 1220, 1238, 1249, 1272, 1292, 1311, 1329, 1381, 1395, 1441, 1447, 1476, 1481, 1492, 1500, 1502, 1502, 1508, 1519, 1519, 1704, 1775, 2938, 2952, 2954, 2957, 2975, 2996, 3013, 3052, 3080, 3090, 3127, 3140, 3144, 3164, 3184
Zero-point energy: 140.9 kcal/mol
Entropy at 298.15 K (vibrations below 60 cm^-1 counted as 60): 478.2 J/(mol K)
Rotational constants (GHz): 1.759, 0.539, 0.472

26
C8H15NO2
C -2.52 1.58 -3.06
O -2.65 0.96 -1.80
C -1.50 0.20 -1.49
C -1.73 -0.46 -0.17
C -0.79 -0.79 0.71
C 0.69 -0.56 0.52
C 1.18 -1.73 -0.31
O 1.31 -1.69 -1.50
N 1.39 -0.52 1.79
C 2.82 -0.35 1.57
C 0.90 0.56 2.63
H -2.38 0.84 -3.85
H -1.67 2.27 -3.07
H -3.43 2.14 -3.24
H -1.33 -0.56 -2.26
H -0.61 0.84 -1.47
H -2.76 -0.71 0.04
H -1.06 -1.33 1.61
H 0.86 0.35 -0.07
H 1.35 -2.66 0.27
H 3.22 -1.17 0.98
H 3.05 0.59 1.05
H 3.33 -0.34 2.53
H 1.43 0.55 3.58
H -0.16 0.44 2.82
H 1.05 1.55 2.17

c1snnc1CCCc1nnn[nH]1, C6H8N6S

Harmonic vibrations (cm^-1): 38, 80, 83, 108, 120, 191, 239, 346, 354, 376, 458, 527, 575, 646, 660, 704, 722, 762, 796, 801, 816, 819, 877, 904, 987, 1000, 1006, 1028, 1078, 1086, 1093, 1116, 1144, 1169, 1187, 1263, 1275, 1296, 1334, 1355, 1381, 1384, 1404, 1474, 1487, 1493, 1495, 1536, 1595, 3046, 3062, 3068, 3098, 3112, 3125, 3259, 3520
Zero-point energy: 98.6 kcal/mol
Entropy at 298.15 K (vibrations below 60 cm^-1 counted as 60): 438.7 J/(mol K)
Rotational constants (GHz): 1.738, 0.395, 0.348

21
C6H8N6S
C 1.18 2.44 1.27
S 2.22 3.24 0.21
N 2.33 1.93 -0.82
N 1.62 0.94 -0.39
C 0.96 1.17 0.79
C 0.09 0.11 1.38
C -1.33 0.08 0.80
C -1.40 -0.15 -0.71
C -0.77 -1.43 -1.13
N -1.37 -2.59 -1.25
N -0.40 -3.47 -1.61
N 0.75 -2.88 -1.71
N 0.53 -1.59 -1.41
H 0.80 2.88 2.18
H 0.57 -0.86 1.23
H 0.03 0.27 2.46
H -1.83 1.03 1.03
H -1.89 -0.71 1.30
H -0.92 0.68 -1.24
H -2.44 -0.18 -1.02
H 1.27 -0.90 -1.36

CC(=O)NCC(=O)c1cccs1, C8H9NO2S

Harmonic vibrations (cm^-1): 24, 44, 51, 72, 78, 164, 179, 185, 235, 311, 433, 444, 478, 485, 562, 601, 630, 644, 668, 735, 758, 769, 858, 877, 929, 955, 995, 1003, 1014, 1062, 1078, 1102, 1185, 1245, 1249, 1268, 1290, 1384, 1394, 1411, 1458, 1482, 1488, 1501, 1547, 1564, 1723, 1742, 3036, 3060, 3067, 3147, 3148, 3215, 3231, 3252, 3627
Zero-point energy: 100.3 kcal/mol
Entropy at 298.15 K (vibrations below 60 cm^-1 counted as 60): 468.6 J/(mol K)
Rotational constants (GHz): 2.486, 0.348, 0.307

21
C8H9NO2S
C -2.93 0.33 3.04
C -2.15 0.81 1.84
O -2.34 1.90 1.32
N -1.21 -0.05 1.37
C -0.40 0.30 0.24
C 0.55 -0.84 -0.06
O 0.56 -1.85 0.62
C 1.47 -0.66 -1.19
C 1.59 0.42 -2.04
C 2.59 0.22 -3.02
C 3.21 -1.00 -2.88
S 2.58 -1.91 -1.58
H -2.64 -0.66 3.37
H -2.79 1.04 3.85
H -3.99 0.33 2.78
H -1.04 -0.95 1.79
H 0.16 1.21 0.43
H -1.02 0.49 -0.64
H 0.98 1.30 -1.97
H 2.85 0.94 -3.78
H 4.00 -1.40 -3.48